Geometry and vibrations of COC(=O)CC(=O)[C@H](O)C(C)=O, C7H10O5 (calculated, isolated molecules, Å, at the energy minimum)

Frequencies (harmonic, cm-1): 30, 55, 82, 100, 125, 134, 152, 170, 176, 261, 316, 319, 373, 406, 434, 502, 533, 568, 590, 627, 656, 722, 820, 880, 927, 959, 994, 1035, 1048, 1156, 1163, 1186, 1212, 1219, 1234, 1244, 1291, 1339, 1377, 1403, 1416, 1445, 1469, 1482, 1483, 1498, 1508, 1771, 1776, 1786, 3002, 3058, 3070, 3084, 3135, 3145, 3154, 3172, 3188, 3656
Zero-point energy: 449 kJ/mol
Entropy at 298.15 K (vibrations below 60 cm^-1 counted as 60): 474.5 J/(mol K)
Rotational constants (GHz): 1.338, 0.706, 0.613

22
C7H10O5
O -0.66 2.52 0.63
C -1.48 0.71 -0.68
H 0.87 0.77 2.35
H -1.50 0.74 -1.77
O -0.48 -0.99 0.68
C 1.02 1.36 -0.58
H 1.77 2.22 1.95
H -2.45 1.03 -0.29
C -1.21 -0.71 -0.24
H -2.01 -3.09 0.49
H -2.31 -3.55 -1.21
H 2.64 0.74 2.46
O 2.56 -0.27 0.13
O -1.90 -1.60 -0.95
H 1.47 2.34 -0.71
H 1.73 -0.06 -1.61
C -1.70 -2.96 -0.55
H -0.65 -3.23 -0.64
C 1.80 1.14 1.91
O 1.05 0.61 -1.76
C 1.86 0.65 0.50
C -0.41 1.62 -0.13